Distorted molecules, calculated positions (Å) and forces (eV/Å, ±0.009). Atoms in the order of the SMILES, hydrogens last

CCCC#CBr

Energy above the relaxed shape: 6.446 eV

atom,x (Å),y (Å),z (Å),Fx (eV/Å),Fy (eV/Å),Fz (eV/Å)
C1,0.133,1.122,-1.193,0.543,4.438,11.830
C2,-0.818,0.717,-0.004,4.638,4.098,3.862
C3,-0.030,-0.069,1.197,-12.378,-8.036,-6.377
C4,0.467,-1.365,0.631,-8.440,30.425,13.832
C5,0.691,-2.274,0.232,8.483,-30.879,-13.386
Br6,1.316,-3.914,-0.392,-0.615,1.237,0.395
H7,0.908,1.845,-0.686,-1.606,-0.417,-1.318
H8,0.722,0.422,-1.327,4.845,-7.143,-2.228
H9,-0.354,1.485,-1.886,-4.233,3.547,-7.060
H10,-1.456,1.520,0.573,1.831,-0.534,-1.316
H11,-1.545,0.227,-0.374,-4.830,-4.456,-2.432
H12,-0.918,-0.201,1.916,1.960,-0.202,-0.533
H13,0.620,0.450,1.473,9.803,7.924,4.729

CC(=O)O[C@@H](Cc1ccc(C#N)cc1)[S@@](C)=O

Energy above the relaxed shape: 8.607 eV

atom,x (Å),y (Å),z (Å),Fx (eV/Å),Fy (eV/Å),Fz (eV/Å)
C1,-0.988,1.771,2.338,11.585,0.926,8.023
C2,0.140,0.843,1.886,-0.804,-6.366,2.900
O3,0.384,-0.324,2.510,-0.563,6.196,-3.334
O4,0.638,1.191,0.716,0.040,2.533,0.947
C5,1.621,0.485,0.043,-2.873,-4.757,1.106
C6,1.031,0.243,-1.264,3.392,2.294,-4.610
C7,-0.108,-0.540,-1.449,-4.257,19.834,0.321
C8,-1.432,0.390,-1.479,-2.389,-8.112,0.343
C9,-2.746,-0.331,-1.437,3.748,1.643,-0.027
C10,-2.833,-1.770,-1.348,6.139,2.701,-0.683
C11,-4.037,-2.338,-1.367,-11.477,-6.678,-0.730
N12,-5.166,-2.945,-1.452,7.968,4.417,0.691
C13,-1.574,-2.428,-1.431,-1.394,-1.026,0.703
C14,-0.309,-1.669,-1.379,-2.133,-22.616,0.105
S15,3.186,1.165,-0.089,-2.074,6.916,5.789
C16,3.478,0.993,1.802,6.517,-0.388,-4.638
O17,4.106,0.312,-0.627,4.675,-5.501,-3.815
H18,-1.177,1.386,3.375,-0.112,0.665,-0.951
H19,-0.427,2.803,2.438,-1.733,-1.676,-0.336
H20,-1.739,1.742,1.836,-8.625,-0.044,-6.338
H21,1.623,-0.519,0.549,0.719,0.568,-0.220
H22,1.785,-0.165,-1.931,0.774,-0.530,0.182
H23,0.860,1.173,-1.864,0.163,-0.041,1.073
H24,-1.536,1.388,-1.542,0.556,3.306,-0.238
H25,-3.670,0.218,-1.513,-0.022,0.281,0.115
H26,-1.624,-3.595,-1.431,0.574,2.414,-0.004
H27,0.568,-2.477,-1.395,-1.473,1.974,0.283
H28,3.410,-0.003,2.046,-0.372,-2.341,0.323
H29,4.631,1.294,1.941,-2.780,-0.296,-0.246
H30,2.837,1.541,2.262,-3.774,3.705,3.266

C=C/C=C(\C(=O)OC)C(=O)C(C)C

Energy above the relaxed shape: 0.312 eV

atom,x (Å),y (Å),z (Å),Fx (eV/Å),Fy (eV/Å),Fz (eV/Å)
C1,-3.001,-0.321,-2.991,-0.444,-0.228,-2.101
C2,-2.446,-0.105,-1.817,2.564,0.487,0.201
C3,-0.963,0.045,-1.699,-2.825,-0.780,-2.284
C4,-0.291,0.292,-0.620,2.754,0.353,2.460
C5,-0.835,0.509,0.743,-0.793,0.374,0.122
O6,-0.554,1.435,1.467,0.226,-0.133,-0.184
O7,-1.757,-0.407,1.082,-0.163,-0.080,-0.089
C8,-2.402,-0.172,2.341,-0.582,-0.881,0.002
C9,1.239,0.386,-0.775,-0.634,0.563,0.492
O10,1.701,0.460,-1.885,0.370,-0.124,-0.379
C11,2.105,0.374,0.476,0.130,-1.192,-0.605
C12,3.553,0.678,0.147,0.665,-0.909,0.024
C13,1.961,-1.036,1.112,-0.613,0.271,-0.354
H14,-4.082,-0.397,-3.077,0.235,-0.021,-0.082
H15,-2.411,-0.397,-3.950,-0.642,0.027,1.332
H16,-2.996,0.032,-0.925,-0.677,-0.073,0.631
H17,-0.386,-0.055,-2.615,-0.101,0.040,0.053
H18,-3.117,-1.010,2.471,0.457,0.620,-0.188
H19,-2.914,0.783,2.373,-0.004,0.094,-0.190
H20,-1.675,-0.205,3.129,0.350,0.050,0.400
H21,1.731,1.100,1.160,-0.411,0.511,0.508
H22,3.942,-0.099,-0.561,-0.233,0.792,0.485
H23,4.173,0.623,1.070,-0.431,0.111,-0.585
H24,3.661,1.664,-0.300,0.068,-0.072,-0.055
H25,2.546,-1.062,2.011,0.292,-0.101,0.471
H26,2.334,-1.814,0.431,-0.176,0.251,0.151
H27,0.910,-1.264,1.389,0.615,0.049,-0.234

O=[N+]([O-])[C@@H](CO)CS

Energy above the relaxed shape: 0.242 eV

atom,x (Å),y (Å),z (Å),Fx (eV/Å),Fy (eV/Å),Fz (eV/Å)
O1,0.769,-1.140,-2.181,0.219,-0.010,-0.708
N2,0.875,-0.157,-1.472,-0.972,-1.862,1.687
O3,1.313,0.917,-1.785,0.448,1.123,-0.275
C4,0.306,-0.400,-0.034,-1.649,1.619,-1.775
C5,0.860,0.625,0.911,0.530,-0.752,1.295
O6,0.362,1.917,0.766,0.320,0.628,-1.329
C7,-1.257,-0.314,-0.230,1.603,0.374,2.321
S8,-2.092,-0.786,1.329,0.209,-0.335,-0.410
H9,0.543,-1.407,0.197,0.572,-0.759,0.220
H10,1.963,0.571,0.863,-0.347,0.202,0.015
H11,0.559,0.305,1.925,0.215,0.079,-0.408
H12,0.705,2.247,-0.095,-0.394,-0.250,0.878
H13,-1.576,-0.932,-1.000,-0.476,-1.039,-1.376
H14,-1.546,0.699,-0.389,-0.146,0.721,-0.262
H15,-1.811,-2.101,1.202,-0.133,0.263,0.126

N#CC/C(O)=C/C(=O)Cc1ccc(N)cc1

Energy above the relaxed shape: 3.062 eV

atom,x (Å),y (Å),z (Å),Fx (eV/Å),Fy (eV/Å),Fz (eV/Å)
N1,-2.442,-1.270,-3.195,0.067,-10.514,-1.860
C2,-2.460,-0.207,-2.987,0.261,10.649,1.597
C3,-2.444,1.253,-2.832,2.051,-0.180,-1.835
C4,-1.993,1.652,-1.499,-0.780,1.316,2.885
O5,-1.995,2.999,-1.257,-0.818,-0.964,-3.955
C6,-1.783,0.845,-0.426,0.444,-0.808,-1.403
C7,-1.363,1.461,0.849,0.045,-16.068,-1.628
O8,-1.271,2.522,1.078,0.850,15.042,2.948
C9,-0.880,0.411,1.926,-3.447,-2.849,-1.866
C10,0.314,-0.353,1.509,1.964,-2.076,-0.236
C11,1.570,0.295,1.440,-1.290,3.518,0.552
C12,2.761,-0.251,1.034,-0.548,0.267,0.236
C13,2.700,-1.605,0.730,2.738,0.451,-0.928
N14,3.904,-2.186,0.342,-4.378,-5.982,0.914
C15,1.559,-2.337,0.788,-3.065,-0.675,0.843
C16,0.333,-1.772,1.228,4.443,4.747,-0.426
H17,-1.699,1.719,-3.591,-1.310,-0.868,0.990
H18,-3.425,1.574,-3.100,-0.674,0.754,0.114
H19,-1.738,3.119,-0.372,0.661,0.536,2.227
H20,-1.688,-0.243,-0.600,-0.230,0.838,0.458
H21,-0.774,0.910,2.830,0.297,0.967,1.674
H22,-1.774,-0.412,2.053,1.899,2.037,-0.190
H23,1.517,1.436,1.689,0.336,-2.072,-0.446
H24,3.688,0.346,0.927,-0.759,-0.575,0.197
H25,3.790,-3.116,-0.152,0.312,1.803,0.996
H26,4.608,-1.707,0.004,3.845,3.293,-1.904
H27,1.490,-3.388,0.541,0.568,-0.037,-0.111
H28,-0.539,-2.233,1.299,-3.478,-2.549,0.155

C#CCc1ccc([S@@](C)=O)s1

Energy above the relaxed shape: 6.797 eV

atom,x (Å),y (Å),z (Å),Fx (eV/Å),Fy (eV/Å),Fz (eV/Å)
C1,0.541,-0.166,-3.859,4.158,1.453,4.782
C2,1.326,0.122,-2.863,-18.621,-7.701,-24.865
C3,2.029,0.367,-2.003,16.275,5.239,21.486
C4,1.385,0.152,-0.585,-3.031,3.326,-2.588
C5,1.774,-0.224,0.613,1.471,-2.025,1.329
C6,0.777,-0.208,1.544,-5.422,1.692,6.603
C7,-0.587,0.470,1.267,9.742,-2.566,-4.106
S8,-1.834,0.792,2.280,-2.186,-0.683,4.259
C9,-2.867,-0.337,1.453,-3.165,-2.589,-1.631
O10,-1.660,0.142,3.683,0.355,1.315,-2.712
S11,-0.266,0.872,-0.502,-0.406,-0.480,1.370
H12,0.165,-0.415,-4.828,-0.205,0.075,0.270
H13,2.498,1.380,-2.085,-0.398,-0.210,0.456
H14,2.945,-0.222,-1.635,-0.451,-0.066,-1.795
H15,2.675,-0.755,0.908,0.215,0.347,-0.469
H16,0.903,-0.480,2.764,-0.129,0.508,-3.696
H17,-3.202,0.068,0.399,1.241,-0.989,1.726
H18,-2.511,-1.494,1.499,-0.245,3.010,-0.436
H19,-3.857,-0.391,1.974,0.803,0.344,0.016

O=C(CF)SCCl

Energy above the relaxed shape: 3.120 eV

atom,x (Å),y (Å),z (Å),Fx (eV/Å),Fy (eV/Å),Fz (eV/Å)
O1,-1.211,0.626,-0.235,-16.209,20.692,-9.747
C2,-0.620,-0.110,0.126,16.913,-22.680,10.206
C3,-1.109,-1.458,0.885,-4.972,2.903,-1.152
F4,-0.239,-2.413,1.080,1.304,-0.663,0.413
S5,1.248,-0.337,-0.140,-0.248,-0.810,0.895
C6,1.534,1.163,-0.935,-3.117,1.691,0.860
Cl7,1.541,2.646,0.264,0.505,-1.055,-0.925
H8,-1.982,-1.824,0.130,1.883,0.625,1.849
H9,-1.644,-1.022,1.846,1.222,-1.334,-1.556
H10,0.587,1.403,-1.496,1.434,-0.085,0.026
H11,2.412,1.030,-1.484,1.282,0.716,-0.866

C/C(=C\C#N)C(F)(F)F

Energy above the relaxed shape: 6.124 eV

atom,x (Å),y (Å),z (Å),Fx (eV/Å),Fy (eV/Å),Fz (eV/Å)
C1,-0.975,0.694,0.218,-2.860,4.888,4.350
C2,-0.003,-0.234,-0.008,8.561,1.398,-6.336
C3,1.151,0.022,-0.895,-28.778,15.704,5.688
C4,1.100,1.502,-1.411,-0.400,-11.625,4.929
N5,1.255,2.426,-1.969,1.057,8.495,-4.636
C6,-0.029,-1.460,0.620,3.716,-5.088,5.338
F7,-1.067,-2.162,0.395,-1.685,-1.015,-0.317
F8,1.107,-2.353,0.429,-2.266,2.355,-0.384
F9,0.065,-1.287,2.066,-0.516,0.004,-2.520
H10,-0.966,1.734,-0.294,0.570,-1.934,1.034
H11,-1.932,0.311,0.066,-1.791,-0.745,-0.371
H12,-1.004,0.792,1.526,0.110,0.269,-3.640
H13,1.850,-0.310,-0.986,24.282,-12.706,-3.136